**Enthalpies of isomers, calculated (gas phase, 298.15 K)**

C11H12NO2P (±0.03 eV)

isomer: ΔH relative to the lowest isomer listed (eV)
- CP(C)c1cc(Oc2ccccc2)on1: 0.000
- CP(C)[C@@H]1C=C1c1ccc([N+](=O)[O-])cc1: 3.045

C15H17NO (±0.012 eV)

- C=C(CO/C=C\c1ccc(C#N)cc1)C(C)C: 0.000
- C=C(CO/C=C/c1ccc(C#N)cc1)C(C)C: 0.045

C9H12N2O2 (±0.01 eV)

- NCC/C(=N\O)Oc1ccccc1: 0.000
- NCC/C(=N/O)Oc1ccccc1: 0.001

C12H20O2S (±0.011 eV)

- COC(=O)[C@@H]1CC[C@@H]1SC1CCCCC1: 0.000
- COC(=O)[C@@H]1CC[C@H]1SC1CCCCC1: 0.025

C9H16O2 (±0.02 eV)

- CC(=O)[C@@H](CC=O)CC(C)C: 0.000
- CC(=O)OCCCC1CCC1: 0.347
- CC(C)(C)/C=C/[C@@H](C=O)CO: 0.697
- COC[C@@H]1C[C@@H]1/C=C\CCO: 2.020

C6H13NO2 (±0.008 eV)

- NC[C@@H]1CCC[C@@H](O)O1: 0.000
- NC[C@@H]1CCC[C@H](O)O1: 0.033

C9H14OSi (±0.02 eV)

- C[Si](C)(C)[C@@H]1C=CC=CC1=O: 0.000
- Cc1ccc(C[SiH2]CO)cc1: 0.699
- COc1ccc(C[SiH2]C)cc1: 0.736
- c1coc(C[SiH2]C2CCC2)c1: 1.989
- C=C/C=C(\[SiH3])C(=O)C1CCC1: 2.627

C7H7O6P (±0.03 eV)

- O=C(O)c1ccc(OP(=O)(O)O)cc1: 0.000
- O=C(O)c1cccc(OP(=O)(O)O)c1: 0.025